Calculated bond lengths and angles (isolated molecules, atoms numbered as in the SMILES, hydrogens last)

C=C(C)C/C=C/[S@](C)=O

| bond | length (Å) |
| --- | --- |
| C1=C2 | 1.334 |
| C2-C3 | 1.500 |
| C2-C4 | 1.503 |
| C4-C5 | 1.505 |
| C5=C6 | 1.330 |
| C6-S7 | 1.774 |
| S7-C8 | 1.799 |
| S7=O9 | 1.481 |

| angle | value (degrees) |
| --- | --- |
| C1-C2-C3 | 122.4 |
| C1-C2-C4 | 121.4 |
| C3-C2-C4 | 116.2 |
| C2-C4-C5 | 114.3 |
| C4-C5-C6 | 124.9 |
| C5-C6-S7 | 119.4 |
| C6-S7-C8 | 95.7 |
| C6-S7-O9 | 107.5 |
| C8-S7-O9 | 106.8 |

C=C(C)C/C=C\[S@](C)=O

| bond | length (Å) |
| --- | --- |
| C1=C2 | 1.335 |
| C2-C3 | 1.499 |
| C2-C4 | 1.511 |
| C4-C5 | 1.496 |
| C5=C6 | 1.333 |
| C6-S7 | 1.776 |
| S7-C8 | 1.798 |
| S7=O9 | 1.481 |

| angle | value (degrees) |
| --- | --- |
| C1-C2-C3 | 122.3 |
| C1-C2-C4 | 123.3 |
| C3-C2-C4 | 114.4 |
| C2-C4-C5 | 114.8 |
| C4-C5-C6 | 125.5 |
| C5-C6-S7 | 123.9 |
| C6-S7-C8 | 95.7 |
| C6-S7-O9 | 106.3 |
| C8-S7-O9 | 106.8 |

C=C(C)C/C=C\[N+](=O)[O-]

| bond | length (Å) |
| --- | --- |
| C1=C2 | 1.334 |
| C2-C3 | 1.498 |
| C2-C4 | 1.513 |
| C4-C5 | 1.498 |
| C5=C6 | 1.332 |
| C6-N7 | 1.454 |
| N7=O8 | 1.224 |
| N7-O9 | 1.225 |

| angle | value (degrees) |
| --- | --- |
| C1-C2-C3 | 122.8 |
| C1-C2-C4 | 120.9 |
| C3-C2-C4 | 116.3 |
| C2-C4-C5 | 110.3 |
| C4-C5-C6 | 131.0 |
| C5-C6-N7 | 125.1 |
| C6-N7-O8 | 119.7 |
| C6-N7-O9 | 115.5 |
| O8-N7-O9 | 124.8 |

C=C(C)C/C=C/c1cccs1

| bond | length (Å) |
| --- | --- |
| C1=C2 | 1.334 |
| C2-C3 | 1.499 |
| C2-C4 | 1.509 |
| C4-C5 | 1.499 |
| C5=C6 | 1.338 |
| C6-C7 | 1.453 |
| C7:C8 | 1.373 |
| C8:C9 | 1.420 |
| C9:C10 | 1.365 |
| C10:S11 | 1.714 |
| S11:C7 | 1.725 |

| angle | value (degrees) |
| --- | --- |
| C1-C2-C3 | 122.5 |
| C1-C2-C4 | 121.4 |
| C3-C2-C4 | 116.1 |
| C2-C4-C5 | 111.9 |
| C4-C5-C6 | 124.3 |
| C5-C6-C7 | 126.0 |
| C6-C7-C8 | 126.5 |
| C6-C7-S11 | 123.0 |
| C8-C7-S11 | 110.5 |
| C7-C8-C9 | 113.3 |
| C8-C9-C10 | 112.2 |
| C9-C10-S11 | 111.8 |
| C10-S11-C7 | 92.2 |

C=C/C=C/CBr

| bond | length (Å) |
| --- | --- |
| C1=C2 | 1.338 |
| C2-C3 | 1.451 |
| C3=C4 | 1.340 |
| C4-C5 | 1.479 |
| C5-Br6 | 1.963 |

| angle | value (degrees) |
| --- | --- |
| C1-C2-C3 | 123.3 |
| C2-C3-C4 | 123.7 |
| C3-C4-C5 | 123.0 |
| C4-C5-Br6 | 110.6 |

C=C/C=C\CBr

| bond | length (Å) |
| --- | --- |
| C1=C2 | 1.339 |
| C2-C3 | 1.453 |
| C3=C4 | 1.343 |
| C4-C5 | 1.481 |
| C5-Br6 | 1.963 |

| angle | value (degrees) |
| --- | --- |
| C1-C2-C3 | 122.4 |
| C2-C3-C4 | 126.6 |
| C3-C4-C5 | 125.4 |
| C4-C5-Br6 | 110.5 |